**Calculated conformers of CO[C@@H]1CC[C@@H]2[C@@H](CN1)SC[C@H](CN)[C@]2(Cl)C(N)=O (gas phase, atoms numbered as in the SMILES, hydrogens last, machine-learned potential, ±0.4 kJ/mol)**

conformer  shape                                                                                                                                                                                                                                                   energy above the lowest (kJ/mol)
1          C1-O2-C3-C4 -167°; C11-C12-C13-N14 68°; C12-C13-N14-H38 56°; C12-C15-C17-N18 122°; C15-C17-N18-H40 -179°; C5 on C6 equatorial; C8 on C7 equatorial; C13 on C12 equatorial; Cl16 on C15 equatorial; C17 on C15 axial                                     0.0
2          C1-O2-C3-C4 -68°; C11-C12-C13-N14 -55°; C12-C13-N14-H38 -68°; C12-C15-C17-N18 111°; C15-C17-N18-H40 175°; C5 on C6 equatorial; C8 on C7 equatorial; C13 on C12 equatorial; Cl16 on C15 equatorial; C17 on C15 axial                                     0.1
3          C1-O2-C3-C4 -168°; C11-C12-C13-N14 60°; C12-C13-N14-H38 -84°; C12-C15-C17-N18 122°; C15-C17-N18-H40 -180°; C5 on C6 equatorial; C8 on C7 equatorial; C13 on C12 equatorial; Cl16 on C15 equatorial; C17 on C15 axial                                    0.4
4          C1-O2-C3-C4 -69°; C11-C12-C13-N14 -178°; C12-C13-N14-H38 -169°; C12-C15-C17-N18 93°; C15-C17-N18-H40 -21°; C5 on C6 equatorial; C8 on C7 equatorial; C13 on C12 equatorial; Cl16 on C15 equatorial; C17 on C15 axial; hydrogen bond N18-H···N14 2.25 Å  3.4